A distorted molecule, calculated positions (pm) and forces (nN, ±0.014). Atoms in the order of the SMILES, hydrogens last

**C=CCO[N+](=O)[O-]**

Energy above the relaxed shape: 160 zJ

Positions:
C1 83.0 114.4 -122.6
C2 90.2 66.7 1.5
C3 -30.4 42.1 85.6
O4 -40.9 -96.7 124.8
N5 -89.0 -180.1 22.3
O6 -82.0 -296.3 50.4
O7 -131.7 -127.7 -77.5
H8 171.9 133.1 -180.9
H9 -12.6 135.3 -168.7
H10 186.0 44.1 46.7
H11 -121.8 73.6 36.0
H12 -20.3 106.1 211.4

Forces:
C1 -0.119 0.010 0.007
C2 0.080 0.100 0.580
C3 0.551 2.467 5.176
O4 0.216 0.557 0.441
N5 -0.099 -0.153 -0.139
O6 0.016 0.077 0.021
O7 -0.016 0.061 -0.040
H8 -0.007 -0.036 0.008
H9 0.000 0.038 -0.002
H10 -0.046 -0.018 -0.036
H11 -0.021 0.182 0.393
H12 -0.555 -3.285 -6.410